# Conformers (computed, isolated molecules, atoms numbered as in the SMILES, hydrogens last, ±0.4 kJ/mol)

## C#C/C=C\C=C\[SiH3]

conformer,shape,ΔE (kJ/mol)
1,C3-C4-C5-C6 180°,0.0
2,C3-C4-C5-C6 17°,14.7

## CC[C@@H]1CS[C@H]2COC[C@@](CC)(C(F)F)[C@@]12OC(F)(F)F

conformer,shape,ΔE (kJ/mol)
1,C1-C2-C3-C4 -69°; C9-C10-C11-C12 31°; C9-C10-C13-F14 -69°; C10-C16-O17-C18 -153°; C16-O17-C18-F19 179°; S5 on C6 equatorial; C11 on C10 axial; C13 on C10 equatorial; O17 on C16 equatorial; C3 on C16 axial,0.0
2,C1-C2-C3-C4 -70°; C9-C10-C11-C12 151°; C9-C10-C13-F14 -65°; C10-C16-O17-C18 -154°; C16-O17-C18-F19 -61°; S5 on C6 equatorial; C11 on C10 axial; C13 on C10 equatorial; O17 on C16 equatorial; C3 on C16 axial,4.7
3,C1-C2-C3-C4 -70°; C9-C10-C11-C12 -27°; C9-C10-C13-F14 -51°; C10-C16-O17-C18 -131°; C16-O17-C18-F19 -175°,13.4
4,C1-C2-C3-C4 -65°; C9-C10-C11-C12 150°; C9-C10-C13-F14 -180°; C10-C16-O17-C18 -156°; C16-O17-C18-F19 63°; S5 on C6 equatorial; C11 on C10 axial; C13 on C10 equatorial; O17 on C16 equatorial; C3 on C16 axial,15.5

## N#C[C@@H](Cc1ccc([N+](=O)[O-])cc1)c1cccs1

conformer,shape,ΔE (kJ/mol)
1,C2-C3-C4-C5 65°; C3-C4-C5-C6 89°; C7-C8-N9-O10 179°; C2-C3-C14-C15 -21°,0.0
2,C2-C3-C4-C5 -176°; C3-C4-C5-C6 -91°; C7-C8-N9-O10 0°; C2-C3-C14-C15 134°,3.4
3,C2-C3-C4-C5 -178°; C3-C4-C5-C6 81°; C7-C8-N9-O10 -178°; C2-C3-C14-C15 -44°,3.7
4,C2-C3-C4-C5 69°; C3-C4-C5-C6 93°; C7-C8-N9-O10 0°; C2-C3-C14-C15 157°,4.0

## O=C([C@@H]1CCNC1)[C@@H](CCCn1cnnc1)[C@H]1CC[C@@H](CO)CC1

conformer,shape,ΔE (kJ/mol)
1,O1-C2-C3-C4 142°; O1-C2-C8-C9 -82°; C2-C8-C9-C10 65°; C8-C9-C10-C11 -174°; C9-C10-C11-N12 58°; C8 on C17 axial; C21 on C20 equatorial,0.0
2,O1-C2-C3-C4 -44°; O1-C2-C8-C9 -101°; C2-C8-C9-C10 66°; C8-C9-C10-C11 178°; C9-C10-C11-N12 -62°; C8 on C17 axial; C21 on C20 equatorial,8.3
3,O1-C2-C3-C4 146°; O1-C2-C8-C9 -2°; C2-C8-C9-C10 -65°; C8-C9-C10-C11 -61°; C9-C10-C11-N12 75°,20.2
4,O1-C2-C3-C4 49°; O1-C2-C8-C9 -11°; C2-C8-C9-C10 -68°; C8-C9-C10-C11 176°; C9-C10-C11-N12 -57°,22.7
5,O1-C2-C3-C4 50°; O1-C2-C8-C9 -16°; C2-C8-C9-C10 -78°; C8-C9-C10-C11 88°; C9-C10-C11-N12 66°,24.8